# Bond dissociation enthalpy by substituent (calculated, gas phase, 298.15 K, ±0.02 eV)

substituent,molecule,product,bond dissociation enthalpy (eV)
H,c1ccc(CCc2ccccc2)cc1,[c]1ccccc1CCc1ccccc1 + [H],4.873
methoxycarbonyl,COC(=O)c1cccc(CCc2ccccc2)c1,COC(=O)c1cc[c]c(CCc2ccccc2)c1 + [H],4.880
acetyl,CC(=O)c1cccc(CCc2ccccc2)c1,CC(=O)c1cc[c]c(CCc2ccccc2)c1 + [H],4.881
cyclopropyl,c1ccc(CCc2cccc(C3CC3)c2)cc1,[c]1ccc(C2CC2)cc1CCc1ccccc1 + [H],4.882
formyl,O=Cc1cccc(CCc2ccccc2)c1,O=Cc1cc[c]c(CCc2ccccc2)c1 + [H],4.882
carbamoyl,NC(=O)c1cccc(CCc2ccccc2)c1,NC(=O)c1cc[c]c(CCc2ccccc2)c1 + [H],4.883
hydroxymethyl,OCc1cccc(CCc2ccccc2)c1,OCc1cc[c]c(CCc2ccccc2)c1 + [H],4.883
carboxy,O=C(O)c1cccc(CCc2ccccc2)c1,O=C(O)c1cc[c]c(CCc2ccccc2)c1 + [H],4.884
isopropyl,CC(C)c1cccc(CCc2ccccc2)c1,CC(C)c1cc[c]c(CCc2ccccc2)c1 + [H],4.884
ethyl,CCc1cccc(CCc2ccccc2)c1,CCc1cc[c]c(CCc2ccccc2)c1 + [H],4.885
aminomethyl,NCc1cccc(CCc2ccccc2)c1,NCc1cc[c]c(CCc2ccccc2)c1 + [H],4.885
methyl,Cc1cccc(CCc2ccccc2)c1,Cc1cc[c]c(CCc2ccccc2)c1 + [H],4.887
tert-butyl,CC(C)(C)c1cccc(CCc2ccccc2)c1,CC(C)(C)c1cc[c]c(CCc2ccccc2)c1 + [H],4.887
methylsulfonyl,CS(=O)(=O)c1cccc(CCc2ccccc2)c1,CS(=O)(=O)c1cc[c]c(CCc2ccccc2)c1 + [H],4.888
ethynyl,C#Cc1cccc(CCc2ccccc2)c1,C#Cc1cc[c]c(CCc2ccccc2)c1 + [H],4.888
vinyl,C=Cc1cccc(CCc2ccccc2)c1,C=Cc1cc[c]c(CCc2ccccc2)c1 + [H],4.888
trifluoromethyl,FC(F)(F)c1cccc(CCc2ccccc2)c1,FC(F)(F)c1cc[c]c(CCc2ccccc2)c1 + [H],4.892
cyano,N#Cc1cccc(CCc2ccccc2)c1,N#Cc1cc[c]c(CCc2ccccc2)c1 + [H],4.893
bromo,Brc1cccc(CCc2ccccc2)c1,Brc1cc[c]c(CCc2ccccc2)c1 + [H],4.905
nitro,O=[N+]([O-])c1cccc(CCc2ccccc2)c1,O=[N+]([O-])c1cc[c]c(CCc2ccccc2)c1 + [H],4.905
mercapto,Sc1cccc(CCc2ccccc2)c1,Sc1cc[c]c(CCc2ccccc2)c1 + [H],4.907
chloro,Clc1cccc(CCc2ccccc2)c1,Clc1cc[c]c(CCc2ccccc2)c1 + [H],4.907
acetoxy,CC(=O)Oc1cccc(CCc2ccccc2)c1,CC(=O)Oc1cc[c]c(CCc2ccccc2)c1 + [H],4.907
methylthio,CSc1cccc(CCc2ccccc2)c1,CSc1cc[c]c(CCc2ccccc2)c1 + [H],4.908
acetamido,CC(=O)Nc1cccc(CCc2ccccc2)c1,CC(=O)Nc1cc[c]c(CCc2ccccc2)c1 + [H],4.908
methoxy,COc1cccc(CCc2ccccc2)c1,COc1cc[c]c(CCc2ccccc2)c1 + [H],4.918
fluoro,Fc1cccc(CCc2ccccc2)c1,Fc1cc[c]c(CCc2ccccc2)c1 + [H],4.920
amino,Nc1cccc(CCc2ccccc2)c1,Nc1cc[c]c(CCc2ccccc2)c1 + [H],4.921
hydroxy,Oc1cccc(CCc2ccccc2)c1,Oc1cc[c]c(CCc2ccccc2)c1 + [H],4.923
dimethylamino,CN(C)c1cccc(CCc2ccccc2)c1,CN(C)c1cc[c]c(CCc2ccccc2)c1 + [H],4.923

substituent,molecule,product,bond dissociation enthalpy (eV)
H,CNC(=O)NC,C[N]C(=O)NC + [H],4.366
tert-butyl,CNC(=O)NCC(C)(C)C,CNC(=O)[N]CC(C)(C)C + [H],4.371
methyl,CCNC(=O)NC,CC[N]C(=O)NC + [H],4.383
isopropyl,CNC(=O)NCC(C)C,CNC(=O)[N]CC(C)C + [H],4.384
methylthio,CNC(=O)NCSC,CNC(=O)[N]CSC + [H],4.386
hydroxymethyl,CNC(=O)NCCO,CNC(=O)[N]CCO + [H],4.391
mercapto,CNC(=O)NCS,CNC(=O)[N]CS + [H],4.397
ethyl,CCCNC(=O)NC,CCC[N]C(=O)NC + [H],4.401
ethynyl,C#CCNC(=O)NC,C#CC[N]C(=O)NC + [H],4.405
cyclopropyl,CNC(=O)NCC1CC1,CNC(=O)[N]CC1CC1 + [H],4.407
phenyl,CNC(=O)NCc1ccccc1,CNC(=O)[N]Cc1ccccc1 + [H],4.409
vinyl,C=CCNC(=O)NC,C=CC[N]C(=O)NC + [H],4.410
cyano,CNC(=O)NCC#N,CNC(=O)[N]CC#N + [H],4.418
carbamoyl,CNC(=O)NCC(N)=O,CNC(=O)[N]CC(N)=O + [H],4.425
trifluoromethyl,CNC(=O)NCC(F)(F)F,CNC(=O)[N]CC(F)(F)F + [H],4.431
aminomethyl,CNC(=O)NCCN,CNC(=O)[N]CCN + [H],4.439
carboxy,CNC(=O)NCC(=O)O,CNC(=O)[N]CC(=O)O + [H],4.442
amino,CNC(=O)NCN,CNC(=O)[N]CN + [H],4.446
dimethylamino,CNC(=O)NCN(C)C,CNC(=O)[N]CN(C)C + [H],4.448
benzyl,CNC(=O)NCCc1ccccc1,CNC(=O)[N]CCc1ccccc1 + [H],4.455
acetyl,CNC(=O)NCC(C)=O,CNC(=O)[N]CC(C)=O + [H],4.488
bromo,CNC(=O)NCBr,CNC(=O)[N]CBr + [H],4.491
formyl,CNC(=O)NCC=O,CNC(=O)[N]CC=O + [H],4.493
hydroxy,CNC(=O)NCO,CNC(=O)[N]CO + [H],4.505
methoxycarbonyl,CNC(=O)NCC(=O)OC,CNC(=O)[N]CC(=O)OC + [H],4.510
fluoro,CNC(=O)NCF,CNC(=O)[N]CF + [H],4.514
methoxy,CNC(=O)NCOC,CNC(=O)[N]COC + [H],4.516
chloro,CNC(=O)NCCl,CNC(=O)[N]CCl + [H],4.531
methylsulfonyl,CNC(=O)NCS(C)(=O)=O,CNC(=O)[N]CS(C)(=O)=O + [H],4.556
acetoxy,CNC(=O)NCOC(C)=O,CNC(=O)[N]COC(C)=O + [H],4.572
acetamido,CNC(=O)NCNC(C)=O,CNC(=O)[N]CNC(C)=O + [H],4.594
nitro,CNC(=O)NC[N+](=O)[O-],CNC(=O)[N]C[N+](=O)[O-] + [H],4.624

substituent	molecule	product	bond dissociation enthalpy (eV)
carbamoyl	C=Cc1cccc(C(N)=O)c1	C=Cc1cc[c]c(C(N)=O)c1 + [H]	4.820
dimethylamino	C=Cc1cccc(N(C)C)c1	C=Cc1cc[c]c(N(C)C)c1 + [H]	4.830
tert-butyl	C=Cc1cccc(C(C)(C)C)c1	C=Cc1cc[c]c(C(C)(C)C)c1 + [H]	4.841
acetyl	C=Cc1cccc(C(C)=O)c1	C=Cc1cc[c]c(C(C)=O)c1 + [H]	4.865
isopropyl	C=Cc1cccc(C(C)C)c1	C=Cc1cc[c]c(C(C)C)c1 + [H]	4.870
cyclopropyl	C=Cc1cccc(C2CC2)c1	C=Cc1cc[c]c(C2CC2)c1 + [H]	4.875
vinyl	C=Cc1cccc(C=C)c1	C=Cc1[c]ccc(C=C)c1 + [H]	4.877
methylthio	C=Cc1cccc(SC)c1	C=Cc1cc[c]c(SC)c1 + [H]	4.877
aminomethyl	C=Cc1cccc(CN)c1	C=Cc1cc[c]c(CN)c1 + [H]	4.889
ethyl	C=Cc1cccc(CC)c1	C=Cc1cc[c]c(CC)c1 + [H]	4.891
methyl	C=Cc1cccc(C)c1	C=Cc1cc[c]c(C)c1 + [H]	4.892
phenyl	C=Cc1cccc(-c2ccccc2)c1	C=Cc1cc[c]c(-c2ccccc2)c1 + [H]	4.895
hydroxymethyl	C=Cc1cccc(CO)c1	C=Cc1cc[c]c(CO)c1 + [H]	4.897
H	styrene, C=Cc1ccccc1	C=Cc1cc[c]cc1 + [H]	4.899
benzyl	C=Cc1cccc(Cc2ccccc2)c1	C=Cc1cc[c]c(Cc2ccccc2)c1 + [H]	4.899
methoxy	C=Cc1cccc(OC)c1	C=Cc1cc[c]c(OC)c1 + [H]	4.902
mercapto	C=Cc1cccc(S)c1	C=Cc1cc[c]c(S)c1 + [H]	4.907
acetamido	C=Cc1cccc(NC(C)=O)c1	C=Cc1cc[c]c(NC(C)=O)c1 + [H]	4.910
amino	C=Cc1cccc(N)c1	C=Cc1cc[c]c(N)c1 + [H]	4.919
hydroxy	C=Cc1cccc(O)c1	C=Cc1cc[c]c(O)c1 + [H]	4.925
formyl	C=Cc1cccc(C=O)c1	C=Cc1cc[c]c(C=O)c1 + [H]	4.933
methoxycarbonyl	C=Cc1cccc(C(=O)OC)c1	C=Cc1cc[c]c(C(=O)OC)c1 + [H]	4.945
acetoxy	C=Cc1cccc(OC(C)=O)c1	C=Cc1cc[c]c(OC(C)=O)c1 + [H]	4.949
carboxy	C=Cc1cccc(C(=O)O)c1	C=Cc1cc[c]c(C(=O)O)c1 + [H]	4.952
ethynyl	C#Cc1cccc(C=C)c1	C#Cc1[c]ccc(C=C)c1 + [H]	4.956
bromo	C=Cc1cccc(Br)c1	C=Cc1cc[c]c(Br)c1 + [H]	4.960
trifluoromethyl	C=Cc1cccc(C(F)(F)F)c1	C=Cc1cc[c]c(C(F)(F)F)c1 + [H]	4.966
methylsulfonyl	C=Cc1cccc(S(C)(=O)=O)c1	C=Cc1cc[c]c(S(C)(=O)=O)c1 + [H]	4.978
chloro	C=Cc1cccc(Cl)c1	C=Cc1cc[c]c(Cl)c1 + [H]	4.978
cyano	C=Cc1cccc(C#N)c1	C=Cc1cc[c]c(C#N)c1 + [H]	4.983
fluoro	C=Cc1cccc(F)c1	C=Cc1cc[c]c(F)c1 + [H]	5.002
nitro	C=Cc1cccc([N+](=O)[O-])c1	C=Cc1cc[c]c([N+](=O)[O-])c1 + [H]	5.026